Computed reaction enthalpies from bond strengths (gas phase, 298.15 K, bond dissociation enthalpies in kJ/mol, ±3 kJ/mol)

CNC(=O)c1cccc(C(=O)OC)c1 + Cl → CNC(=O)c1cccc(C(=O)OCCl)c1 + [H][H]: ΔH 67.5 kJ/mol
  broken: C-H in CNC(=O)c1cccc(C(=O)OC)c1 415.4, Cl-H in Cl 431.1
  formed: C-Cl in CNC(=O)c1cccc(C(=O)OCCl)c1 343.6, H-H in [H][H] 435.4

CNC(=O)c1cccc(C(N)=O)c1 + CCl → CC(=O)c1cccc(C(N)=O)c1 + CNCl: ΔH 148.2 kJ/mol
  broken: C-N in CNC(=O)c1cccc(C(N)=O)c1 405.4, C-Cl in CCl 349.7
  formed: C-C in CC(=O)c1cccc(C(N)=O)c1 358.1, N-Cl in CNCl 248.8

CNC(=O)c1cccc(C=O)c1 + ClCl → O=CCl + CNC(=O)c1cccc(Cl)c1: ΔH -94.1 kJ/mol
  broken: C-C in CNC(=O)c1cccc(C=O)c1 415.7, Cl-Cl in ClCl 242.0
  formed: C-Cl in O=CCl 347.1, C-Cl in CNC(=O)c1cccc(Cl)c1 404.7